Vibrations (computed, gas phase, harmonic):

COC(=O)c1c(N)c(P(C)C)cc(F)c1F, C10H12F2NO2P:

Vibrational wavenumbers, cm⁻¹: 30, 44, 76, 90, 123, 144, 154, 170, 187, 207, 219, 236, 270, 284, 291, 311, 323, 353, 366, 407, 411, 424, 480, 508, 525, 637, 650, 681, 688, 698, 733, 738, 776, 814, 831, 847, 887, 904, 926, 961, 970, 1022, 1080, 1165, 1185, 1205, 1233, 1259, 1308, 1316, 1331, 1352, 1366, 1455, 1467, 1470, 1480, 1481, 1484, 1497, 1506, 1509, 1620, 1647, 1667, 1747, 3029, 3031, 3068, 3118, 3120, 3130, 3131, 3152, 3185, 3210, 3512, 3626
Zero-point energy: 132.3 kcal/mol
Entropy at 298.15 K (vibrations below 60 cm^-1 counted as 60): 541.7 J/(mol K)
Rotational constants (GHz): 0.738, 0.319, 0.235

COC(=O)c1c(NN)ncc(NO[C@H](F)[N+](=O)[O-])c1N, C8H11FN6O5:

Vibrational wavenumbers, cm⁻¹: 15, 26, 29, 38, 50, 68, 87, 96, 139, 157, 166, 181, 183, 213, 246, 256, 292, 315, 338, 342, 386, 416, 424, 432, 447, 486, 514, 523, 528, 602, 646, 692, 704, 708, 740, 747, 768, 804, 827, 834, 854, 902, 976, 981, 989, 1023, 1060, 1087, 1144, 1151, 1177, 1186, 1221, 1244, 1251, 1292, 1309, 1319, 1334, 1364, 1386, 1395, 1400, 1423, 1460, 1480, 1490, 1495, 1509, 1557, 1610, 1625, 1641, 1667, 1711, 1731, 3072, 3160, 3163, 3173, 3182, 3468, 3474, 3527, 3534, 3680, 3696
Zero-point energy: 143.0 kcal/mol
Entropy at 298.15 K (vibrations below 60 cm^-1 counted as 60): 609.5 J/(mol K)
Rotational constants (GHz): 0.604, 0.164, 0.145

COC(=O)c1c(NO)cccc1B(O)O, C8H10BNO5:

Vibrational wavenumbers, cm⁻¹: 29, 61, 86, 97, 125, 139, 150, 173, 196, 225, 269, 290, 332, 340, 359, 386, 413, 489, 509, 520, 537, 587, 608, 643, 677, 719, 729, 774, 806, 825, 845, 912, 923, 999, 1003, 1019, 1036, 1079, 1100, 1150, 1176, 1186, 1219, 1230, 1292, 1321, 1343, 1382, 1401, 1411, 1428, 1480, 1497, 1507, 1509, 1522, 1627, 1636, 1754, 3068, 3153, 3176, 3181, 3194, 3228, 3546, 3705, 3849, 3891
Zero-point energy: 118.8 kcal/mol
Entropy at 298.15 K (vibrations below 60 cm^-1 counted as 60): 503.8 J/(mol K)
Rotational constants (GHz): 0.852, 0.511, 0.343

COC(=O)c1c(NO)cccc1C(C)C, C11H15NO3:

Vibrational wavenumbers, cm⁻¹: 45, 57, 71, 103, 126, 142, 160, 192, 207, 226, 238, 259, 268, 297, 325, 334, 345, 364, 412, 442, 494, 552, 606, 614, 663, 730, 739, 792, 812, 827, 844, 901, 911, 934, 976, 982, 994, 1005, 1065, 1070, 1114, 1142, 1148, 1184, 1187, 1202, 1223, 1283, 1297, 1314, 1320, 1344, 1382, 1394, 1400, 1421, 1460, 1480, 1493, 1495, 1496, 1503, 1507, 1512, 1515, 1528, 1631, 1649, 1757, 3031, 3037, 3065, 3082, 3104, 3114, 3120, 3126, 3148, 3180, 3185, 3204, 3238, 3533, 3824
Zero-point energy: 156.5 kcal/mol
Entropy at 298.15 K (vibrations below 60 cm^-1 counted as 60): 516.5 J/(mol K)
Rotational constants (GHz): 0.731, 0.543, 0.346

COC(=O)c1c(O)c([C@H](CO)C(F)F)c(NC(C)=O)c(S)c1NO, C13H16F2N2O6S:

Vibrational wavenumbers, cm⁻¹: 24, 38, 46, 51, 62, 64, 76, 80, 95, 103, 118, 134, 144, 147, 162, 179, 192, 197, 217, 254, 272, 286, 293, 312, 334, 346, 351, 363, 381, 385, 396, 441, 451, 460, 469, 497, 546, 558, 562, 594, 614, 635, 692, 702, 738, 744, 752, 781, 811, 831, 832, 860, 896, 957, 971, 994, 1018, 1038, 1043, 1053, 1060, 1077, 1087, 1122, 1128, 1138, 1164, 1184, 1202, 1210, 1231, 1272, 1295, 1317, 1318, 1347, 1361, 1392, 1397, 1399, 1407, 1409, 1413, 1443, 1453, 1478, 1479, 1482, 1496, 1497, 1507, 1516, 1530, 1545, 1615, 1654, 1713, 1745, 2637, 3052, 3056, 3076, 3078, 3127, 3134, 3161, 3166, 3167, 3191, 3374, 3555, 3622, 3778, 3845
Zero-point energy: 188.3 kcal/mol
Entropy at 298.15 K (vibrations below 60 cm^-1 counted as 60): 707.0 J/(mol K)
Rotational constants (GHz): 0.264, 0.189, 0.127

COC(=O)c1c(O)cccc1/C=N\[C@H]1CC[C@H]2SCC[C@@H]2S1, C16H19NO3S2:

Vibrational wavenumbers, cm⁻¹: 14, 33, 36, 63, 72, 78, 109, 116, 150, 162, 180, 188, 199, 221, 263, 274, 315, 324, 327, 353, 358, 380, 383, 427, 451, 470, 476, 517, 533, 540, 577, 579, 624, 691, 695, 724, 750, 767, 772, 788, 806, 812, 844, 850, 853, 899, 908, 914, 926, 935, 955, 988, 990, 997, 1013, 1042, 1057, 1083, 1088, 1094, 1139, 1153, 1155, 1176, 1182, 1182, 1204, 1227, 1228, 1234, 1243, 1274, 1283, 1290, 1305, 1312, 1339, 1346, 1353, 1358, 1370, 1379, 1394, 1398, 1413, 1477, 1480, 1491, 1492, 1495, 1496, 1502, 1507, 1521, 1626, 1651, 1681, 1733, 3030, 3033, 3041, 3044, 3051, 3053, 3064, 3071, 3083, 3099, 3104, 3120, 3129, 3150, 3180, 3185, 3199, 3215, 3491
Zero-point energy: 208.0 kcal/mol
Entropy at 298.15 K (vibrations below 60 cm^-1 counted as 60): 615.4 J/(mol K)
Rotational constants (GHz): 0.482, 0.156, 0.134